Vibrations of CC(C)[C@H]1CNc2csnc2[C@H](C)[C@H]1[N+](=O)[O-], C11H17N3O2S, calculated (gas phase, harmonic):

Harmonic vibrations (cm^-1): 42, 49, 58, 97, 114, 151, 166, 177, 199, 212, 235, 243, 262, 279, 315, 332, 336, 379, 406, 439, 464, 492, 501, 531, 542, 592, 612, 684, 711, 750, 768, 777, 807, 856, 867, 877, 885, 934, 943, 951, 967, 979, 1043, 1055, 1058, 1102, 1120, 1144, 1170, 1179, 1194, 1203, 1211, 1266, 1280, 1292, 1322, 1340, 1357, 1364, 1372, 1390, 1402, 1405, 1411, 1416, 1428, 1430, 1474, 1492, 1496, 1504, 1507, 1511, 1514, 1528, 1538, 1603, 1608, 3012, 3026, 3030, 3037, 3051, 3053, 3088, 3103, 3110, 3122, 3124, 3130, 3141, 3142, 3142, 3237, 3612
Zero-point energy: 177.1 kcal/mol
Entropy at 298.15 K (vibrations below 60 cm^-1 counted as 60): 538.1 J/(mol K)
Rotational constants (GHz): 0.653, 0.330, 0.268